Heats of reaction, computed (gas phase, 298.15 K, ±0.6 kcal/mol):

reaction: heat of reaction (kcal/mol) | ΔG (kcal/mol) | log10 K
CC(CN)CC[N+](=O)[O-] + methane, C → ethane, CC + NCCCC[N+](=O)[O-]: 4.2 | 3.1 | -2.2
CC(CN)CC[N+](=O)[O-] + 3 hydrogen, [H][H] → CC(CN)CCN + 2 water, O: -100.7 | -97.7 | 71.6
CC(CO)CCCN + chlorine, ClCl → CC(Cl)(CO)CCCN + hydrogen chloride, Cl: -34.8 | -34.6 | 25.4
CC(CO)CCCN + chlorine, ClCl → CC(CO)C(Cl)CCN + hydrogen chloride, Cl: -31.3 | -31.7 | 23.2
CC(CO)CCCO → CC(CO)CCC=O + hydrogen, [H][H]: 16.4 | 7.2 | -5.3
CC(CO)CCCO + methane, C → CCC(C)CO + ethanol, CCO: 3.1 | 0.0 | 0.0
CC(CO)CCF → CC(C=O)CCF + hydrogen, [H][H]: 16.7 | 7.4 | -5.4
CC(CO)CCF → C=C(C)CCF + water, O: 7.5 | -4.3 | 3.2
CC(CO)CCN(C)C + chlorine, ClCl → CC(CO)CC(Cl)N(C)C + hydrogen chloride, Cl: -34.0 | -33.1 | 24.3
CC(CO)CCN(C)C → CC(C=O)CCN(C)C + hydrogen, [H][H]: 18.9 | 10.2 | -7.5
CC(CO)CC[N+](=O)[O-] → C=C(C)CC[N+](=O)[O-] + water, O: 7.3 | -4.1 | 3.0
CC(CO)CC[N+](=O)[O-] + 3 hydrogen, [H][H] → CC(CO)CCN + 2 water, O: -103.7 | -99.4 | 72.9
CC(Cl)CCBr → C=CC(C)Cl + hydrogen bromide, Br: 18.5 | 7.6 | -5.6
CC(Cl)CCBr → CC=CCBr + hydrogen chloride, Cl: 16.1 | 4.9 | -3.6
CC(Cl)CCC(=O)O + chlorine, ClCl → CC(Cl)(Cl)CCC(=O)O + hydrogen chloride, Cl: -27.9 | -27.2 | 19.9
CC(Cl)CCC(=O)O + methane, C → CCCC(C)Cl + formic acid, O=CO: 10.7 | 8.5 | -6.2
CC(Cl)CCC(N)=O + chlorine, ClCl → CC(Cl)CC(Cl)C(N)=O + hydrogen chloride, Cl: -28.2 | -27.1 | 19.9
CC(Cl)CCC(N)=O + chlorine, ClCl → NC(=O)CCC(Cl)CCl + hydrogen chloride, Cl: -26.7 | -26.2 | 19.2
CC(Cl)CCC1CC1 + methane, C → CCCC1CC1 + chloroethane, CCCl: 6.5 | 3.8 | -2.8
CC(Cl)CCC1CC1 + hydrogen, [H][H] → CCCCCC(C)Cl: -35.6 | -28.5 | 20.9
CC(Cl)CCN(C)C → CC=CCN(C)C + hydrogen chloride, Cl: 15.9 | 4.7 | -3.4
CC(Cl)CCN(C)C + chlorine, ClCl → CC(Cl)CC(Cl)N(C)C + hydrogen chloride, Cl: -36.1 | -35.5 | 26.0
CC(Cl)CCS + chlorine, ClCl → CC(Cl)C(Cl)CS + hydrogen chloride, Cl: -28.9 | -28.1 | 20.6
CC(Cl)CCS + water, O → CC(O)CCS + hydrogen chloride, Cl: 5.7 | 6.4 | -4.7